**Enthalpies of homolysis, computed (isolated molecules, 298.15 K, some bonds left out, ±1.8 kJ/mol)**

NC=CC(F)(F)F:

bond,radicals formed,enthalpy of homolysis (kJ/mol)
N-H,[NH]C=CC(F)(F)F + [H],388
C-N,[NH2] + [CH]=CC(F)(F)F,445
C-H,N[C]=CC(F)(F)F + [H],456
C-C,[CH]=CN + F[C](F)F,473
C-H,NC=[C]C(F)(F)F + [H],484
C-F,NC=C[C](F)F + [F],492

NC=CC(F)F:

bond,radicals formed,enthalpy of homolysis (kJ/mol)
N-H,[NH]C=CC(F)F + [H],381
C-H,NC=C[C](F)F + [H],384
C-N,[NH2] + [CH]=CC(F)F,439
C-F,NC=C[CH]F + [F],446
C-H,N[C]=CC(F)F + [H],451
C-C,[CH]=CN + F[CH]F,453
C-H,NC=[C]C(F)F + [H],478

NC=CC1CO1:

bond,radicals formed,enthalpy of homolysis (kJ/mol)
N-H,[NH]C=CC1CO1 + [H],370
C-H,NC=C[C]1CO1 + [H],389
C-H,NC=CC1[CH]O1 + [H],435
C-N,[NH2] + [CH]=CC1CO1,437
C-H,N[C]=CC1CO1 + [H],453
C-C,[CH]=CN + [CH]1CO1,462
C-H,NC=[C]C1CO1 + [H],471

NC=CCC(=O)O:

bond,radicals formed,enthalpy of homolysis (kJ/mol)
C-H,NC=C[CH]C(=O)O + [H],315
C-C,[CH2]C=CN + O=[C]O,322
N-H,[NH]C=CCC(=O)O + [H],379
C-C,[CH]=CN + [CH2]C(=O)O,418
C-N,[NH2] + [CH]=CCC(=O)O,436
C-H,N[C]=CCC(=O)O + [H],449
C-O,NC=CC[C]=O + [OH],458
C-H,NC=[C]CC(=O)O + [H],474

NC=CCF:

bond,radicals formed,enthalpy of homolysis (kJ/mol)
C-H,NC=C[CH]F + [H],355
N-H,[NH]C=CCF + [H],370
C-F,[CH2]C=CN + [F],401
C-N,[NH2] + [CH]=CCF,434
C-C,[CH]=CN + [CH2]F,438
C-H,N[C]=CCF + [H],452
C-H,NC=[C]CF + [H],468

NC=CCN:

bond,radicals formed,enthalpy of homolysis (kJ/mol)
C-N,[CH2]C=CN + [NH2],291
C-H,N[CH]C=CN + [H],336
N-H,[NH]C=CCN + [H],371
C-C,[CH]=CN + [CH2]N,402
N-H,[NH]CC=CN + [H],420
C-N,[NH2] + [CH]=CCN,433
C-H,N[C]=CCN + [H],452
C-H,NC=[C]CN + [H],469